**Computed bonds broken and formed (gas phase, 298.15 K, bond dissociation enthalpies in kJ/mol, ±2 kJ/mol)**

CC(=O)C=CCC#N + Cl (hydrogen chloride) → CC(=O)C=CCCl + C#N (hydrogen cyanide)
Broken: C-C in CC(=O)C=CCC#N 429, Cl-H in Cl (hydrogen chloride) 431
Formed: C-Cl in CC(=O)C=CCCl 276, C-H in C#N (hydrogen cyanide) 528
ΔH = 860 - 804 = 56 kJ/mol